# Conformers of CS/C=C/C=C\C=C\c1ccc([N+](=O)[O-])cc1, computed (gas phase, atoms numbered as in the SMILES, hydrogens last, ±0.004 eV)

conformer: shape | energy above the lowest (eV)
1: C1-S2-C3-C4 158°; C3-C4-C5-C6 -179°; C5-C6-C7-C8 179°; C7-C8-C9-C10 172°; C11-C12-N13-O14 178° | 0.000
2: C1-S2-C3-C4 -159°; C3-C4-C5-C6 179°; C5-C6-C7-C8 179°; C7-C8-C9-C10 170°; C11-C12-N13-O14 179° | 0.000
3: C1-S2-C3-C4 175°; C3-C4-C5-C6 -180°; C5-C6-C7-C8 -180°; C7-C8-C9-C10 -175°; C11-C12-N13-O14 -1° | 0.002
4: C1-S2-C3-C4 -151°; C3-C4-C5-C6 38°; C5-C6-C7-C8 -172°; C7-C8-C9-C10 -172°; C11-C12-N13-O14 0° | 0.113